Calculated enthalpies of isomers (isolated molecules, 298.15 K):

C8H8O3 (±0.2 kcal/mol):

{"isomer": "C#C/C=C\\C(=O)OC[C@@H]1CO1", "enthalpy_above_the_lowest_of_these_kcal_per_mol": 2.6}
{"isomer": "C#C/C=C/C(=O)OC[C@@H]1CO1", "enthalpy_above_the_lowest_of_these_kcal_per_mol": 0.0}

C13H15NO4 (±0.3 kcal/mol):

{"isomer": "O=Cc1ccccc1C(O)(O)C1(/C=N\\O)CCC1", "enthalpy_above_the_lowest_of_these_kcal_per_mol": 2.2}
{"isomer": "O=Cc1ccccc1C(O)(O)C1(/C=N/O)CCC1", "enthalpy_above_the_lowest_of_these_kcal_per_mol": 0.0}

C4H3FN2O2 (±0.4 kcal/mol):

{"isomer": "N#CCC(=O)O/N=C\\F", "enthalpy_above_the_lowest_of_these_kcal_per_mol": 72.2}
{"isomer": "O=c1cc(F)[nH]c(=O)[nH]1", "enthalpy_above_the_lowest_of_these_kcal_per_mol": 0.0}

C12H14O2 (±0.2 kcal/mol):

{"isomer": "Cc1ccc([C@@H]2COC(=O)[C@H]2C)cc1", "enthalpy_above_the_lowest_of_these_kcal_per_mol": 0.0}
{"isomer": "Cc1ccc([C@@H]2COC(=O)[C@@H]2C)cc1", "enthalpy_above_the_lowest_of_these_kcal_per_mol": 0.9}

C5H5ClF2O2 (±0.5 kcal/mol):

{"isomer": "O=C(Cl)/C=C/[C@@H](O)C(F)F", "enthalpy_above_the_lowest_of_these_kcal_per_mol": 13.8}
{"isomer": "O=C1OC[C@@H](C(F)F)[C@@H]1Cl", "enthalpy_above_the_lowest_of_these_kcal_per_mol": 0.0}
{"isomer": "O=C(CCl)C(=O)CC(F)F", "enthalpy_above_the_lowest_of_these_kcal_per_mol": 13.7}

C12H14N2 (±0.2 kcal/mol):

{"isomer": "[N-]=[N+]=CC/C=C\\CCc1ccccc1", "enthalpy_above_the_lowest_of_these_kcal_per_mol": 0.5}
{"isomer": "[N-]=[N+]=CC/C=C/CCc1ccccc1", "enthalpy_above_the_lowest_of_these_kcal_per_mol": 0.0}

C7H9NO (±0.4 kcal/mol):

{"isomer": "CC#C/C=N/C[C@@H]1CO1", "enthalpy_above_the_lowest_of_these_kcal_per_mol": 62.1}
{"isomer": "C#CC/C=C/CC(N)=O", "enthalpy_above_the_lowest_of_these_kcal_per_mol": 20.5}
{"isomer": "C/C=N/Cc1ccco1", "enthalpy_above_the_lowest_of_these_kcal_per_mol": 9.2}
{"isomer": "C#CCNC(=O)CC=C", "enthalpy_above_the_lowest_of_these_kcal_per_mol": 28.6}
{"isomer": "C#CCC/N=C/C(C)=O", "enthalpy_above_the_lowest_of_these_kcal_per_mol": 35.6}
{"isomer": "C#CCC(=O)NCC=C", "enthalpy_above_the_lowest_of_these_kcal_per_mol": 26.4}
{"isomer": "C#CC/C=N/C[C@@H]1CO1", "enthalpy_above_the_lowest_of_these_kcal_per_mol": 65.5}
{"isomer": "CC#C/C=N/C(=O)CC", "enthalpy_above_the_lowest_of_these_kcal_per_mol": 25.7}
{"isomer": "C#CCC(=O)/C=C/CN", "enthalpy_above_the_lowest_of_these_kcal_per_mol": 39.1}
{"isomer": "CC#C/C=N\\CC(C)=O", "enthalpy_above_the_lowest_of_these_kcal_per_mol": 33.0}
{"isomer": "CC/C=C/C(=O)CC#N", "enthalpy_above_the_lowest_of_these_kcal_per_mol": 0.0}
{"isomer": "N#CCC(=O)CC1CC1", "enthalpy_above_the_lowest_of_these_kcal_per_mol": 9.4}

C6H8BNO4 (±0.5 kcal/mol):

{"isomer": "CC#C/C=N\\OC(=O)CB(O)O", "enthalpy_above_the_lowest_of_these_kcal_per_mol": 55.5}
{"isomer": "O=[N+]([O-])[C@H]1C=C[C@@H](B(O)O)C=C1", "enthalpy_above_the_lowest_of_these_kcal_per_mol": 65.3}
{"isomer": "N#CCCOC(=O)/C=C\\B(O)O", "enthalpy_above_the_lowest_of_these_kcal_per_mol": 0.0}